Computed electron affinities of radicals (isolated molecules, 298.15 K, machine-learned potential, ±0.6 kcal/mol)

radical	anion	electron affinity (kcal/mol)
[CH2]C(=O)NCNS(=O)(=O)c1cccc(O)c1	[CH2-]C(=O)NCNS(=O)(=O)c1cccc(O)c1	57.4
CC(=O)[N]CNS(=O)(=O)c1cccc(O)c1	CC(=O)[N-]CNS(=O)(=O)c1cccc(O)c1	79.8
CC(=O)NC[N]S(=O)(=O)c1cccc(O)c1	CC(=O)NC[N-]S(=O)(=O)c1cccc(O)c1	86.0
CC(=O)NCNS(=O)(=O)c1cccc([O])c1	CC(=O)NCNS(=O)(=O)c1cccc([O-])c1	74.6